Calculated conformers (isolated molecules, atoms numbered as in the SMILES, hydrogens last, machine-learned potential, ±0.004 eV):

**C#CCCO[C@H]1C[C@H](NC)[C@@H]2N[C@@H](N)[C@H](C)[C@@H]2O1**

conformer	shape	relative energy (eV)
1	C2-C3-C4-O5 -180°; C3-C4-O5-C6 -179°; C4-O5-C6-C7 174°; C7-C8-N9-C10 176°; N12-C13-N14-H35 -62°; O5 on C6 axial; N9 on C8 equatorial; N12 on C11 axial; C15 on C17 equatorial	0.000
2	C2-C3-C4-O5 65°; C3-C4-O5-C6 -112°; C4-O5-C6-C7 170°; C7-C8-N9-C10 72°; N12-C13-N14-H35 -72°; O5 on C6 axial; N9 on C8 equatorial; N12 on C11 axial; C15 on C17 equatorial	0.019
3	C2-C3-C4-O5 -179°; C3-C4-O5-C6 -87°; C4-O5-C6-C7 173°; C7-C8-N9-C10 176°; N12-C13-N14-H35 -62°; O5 on C6 axial; N9 on C8 equatorial; N12 on C11 axial; C15 on C17 equatorial	0.042
4	C2-C3-C4-O5 176°; C3-C4-O5-C6 88°; C4-O5-C6-C7 164°; C7-C8-N9-C10 65°; N12-C13-N14-H35 -79°; O5 on C6 axial; N9 on C8 equatorial; N12 on C11 axial; C15 on C17 equatorial	0.042
5	C2-C3-C4-O5 -67°; C3-C4-O5-C6 168°; C4-O5-C6-C7 174°; C7-C8-N9-C10 -178°; N12-C13-N14-H35 60°; O5 on C6 axial; N9 on C8 equatorial; N12 on C11 axial; C15 on C17 equatorial	0.067

**C#CCCO[C@H]1CC[C@]2(O)CSCOC[C@H]2C1**

conformer	shape	relative energy (eV)
1	C2-C3-C4-O5 179°; C3-C4-O5-C6 170°; C4-O5-C6-C7 70°; C8-C9-O10-H28 -157°; O5 on C6 equatorial; O10 on C9 axial; C11 on C9 equatorial; C15 on C16 equatorial	0.000
2	C2-C3-C4-O5 -179°; C3-C4-O5-C6 -88°; C4-O5-C6-C7 153°; C8-C9-O10-H28 -156°; O5 on C6 equatorial; O10 on C9 axial; C11 on C9 equatorial; C15 on C16 equatorial	0.045
3	C2-C3-C4-O5 -70°; C3-C4-O5-C6 165°; C4-O5-C6-C7 158°; C8-C9-O10-H28 -157°; O5 on C6 equatorial; O10 on C9 axial; C11 on C9 equatorial; C15 on C16 equatorial	0.049
4	C2-C3-C4-O5 179°; C3-C4-O5-C6 -178°; C4-O5-C6-C7 -63°; C8-C9-O10-H28 -156°; O5 on C6 equatorial; O10 on C9 axial; C11 on C9 equatorial; C15 on C16 equatorial	0.073
5	C2-C3-C4-O5 -178°; C3-C4-O5-C6 178°; C4-O5-C6-C7 76°; C8-C9-O10-H28 -169°; O5 on C6 equatorial; O10 on C9 axial; C11 on C9 equatorial; C15 on C16 equatorial; hydrogen bond O10-H···O14 2.27 Å	0.157

**C#CCCO[C@H]1CC[C@]2(O)CSCOC[C@@H]2C1**

conformer	shape	relative energy (eV)
1	C2-C3-C4-O5 67°; C3-C4-O5-C6 -165°; C4-O5-C6-C7 79°; C8-C9-O10-H28 -159°; O5 on C6 axial; O10 on C9 equatorial; C11 on C9 axial; C15 on C16 equatorial	0.000
2	C2-C3-C4-O5 180°; C3-C4-O5-C6 -176°; C4-O5-C6-C7 164°; C8-C9-O10-H28 -52°; O5 on C6 equatorial; O10 on C9 axial; C11 on C9 equatorial; C15 on C16 axial	0.130
3	C2-C3-C4-O5 179°; C3-C4-O5-C6 171°; C4-O5-C6-C7 67°; C8-C9-O10-H28 -174°; O5 on C6 axial; O10 on C9 equatorial; C11 on C9 axial; C15 on C16 equatorial; hydrogen bond O10-H···O14 2.27 Å	0.141
4	C2-C3-C4-O5 180°; C3-C4-O5-C6 -170°; C4-O5-C6-C7 170°; C8-C9-O10-H28 -174°; O5 on C6 axial; O10 on C9 equatorial; C11 on C9 axial; C15 on C16 equatorial; hydrogen bond O10-H···O14 2.26 Å	0.152
5	C2-C3-C4-O5 -67°; C3-C4-O5-C6 168°; C4-O5-C6-C7 70°; C8-C9-O10-H28 -54°; O5 on C6 equatorial; O10 on C9 axial; C11 on C9 equatorial; C15 on C16 axial	0.163

**C#CCCO[C@H]1CC[C@@]2(O)CSCOC[C@H]2C1**

conformer	shape	relative energy (eV)
1	C2-C3-C4-O5 -61°; C3-C4-O5-C6 -81°; C4-O5-C6-C7 156°; C8-C9-O10-H28 158°; O5 on C6 equatorial; O10 on C9 equatorial; C11 on C9 axial; C15 on C16 equatorial	0.000
2	C2-C3-C4-O5 -69°; C3-C4-O5-C6 -176°; C4-O5-C6-C7 160°; C8-C9-O10-H28 56°; O5 on C6 axial; O10 on C9 axial; C11 on C9 equatorial; C15 on C16 axial	0.010
3	C2-C3-C4-O5 -69°; C3-C4-O5-C6 160°; C4-O5-C6-C7 -73°; C8-C9-O10-H28 157°; O5 on C6 equatorial; O10 on C9 equatorial; C11 on C9 axial; C15 on C16 equatorial	0.031
4	C2-C3-C4-O5 -69°; C3-C4-O5-C6 173°; C4-O5-C6-C7 158°; C8-C9-O10-H28 172°; O5 on C6 equatorial; O10 on C9 equatorial; C11 on C9 axial; C15 on C16 equatorial; hydrogen bond O10-H···O14 2.29 Å	0.096
5	C2-C3-C4-O5 -67°; C3-C4-O5-C6 170°; C4-O5-C6-C7 173°; C8-C9-O10-H28 163°	0.106